Computed geometry and vibrations (gas phase, Å, at the energy minimum)

CN(C)C/C=C/COS(C)(=O)=O, C7H15NO3S:

27
CN(C)C/C=C/COS(C)(=O)=O C7H15NO3S
C -2.5704 -1.2447 0.2801
H -0.6215 -2.2768 0.1506
H -3.1023 -0.4805 -0.2802
N 1.6282 0.1592 -0.7662
H 0.2393 1.7246 -0.5792
C 0.7803 -0.7163 -1.5762
C -1.1991 -1.4555 -0.2607
H 0.0245 1.3759 2.7278
O -2.6967 0.9454 3.2555
C -0.3300 0.4111 2.3725
H -0.2277 -0.3370 3.1528
H 0.8725 -0.4655 -2.6460
H 3.6516 0.5983 -0.5162
O -2.5235 -0.8478 1.6813
H 3.3031 -1.0704 -0.9832
C -0.6503 -0.6235 -1.1447
H 3.2066 0.2260 -2.1938
H -3.1560 -2.1592 0.3071
H 1.3154 1.8753 -1.9874
C 1.2541 1.5555 -0.9354
O -2.1920 1.4480 0.8838
H 1.9282 2.1784 -0.3499
H -1.2419 0.2071 -1.5122
C 3.0190 -0.0310 -1.1397
S -2.0436 0.6203 2.0381
H 0.1943 0.1209 1.4650
H 1.1381 -1.7379 -1.4438

Harmonic vibrations (cm^-1): 43, 56, 63, 94, 107, 144, 227, 246, 261, 274, 284, 313, 340, 344, 362, 386, 401, 458, 500, 537, 547, 600, 725, 812, 827, 889, 931, 979, 992, 997, 1004, 1007, 1051, 1069, 1104, 1126, 1138, 1189, 1206, 1217, 1276, 1296, 1302, 1334, 1345, 1369, 1395, 1405, 1415, 1444, 1467, 1472, 1479, 1495, 1498, 1503, 1508, 1512, 1522, 1725, 2930, 2942, 2947, 3057, 3074, 3078, 3082, 3093, 3125, 3128, 3145, 3159, 3162, 3166, 3176
Zero-point energy: 597 kJ/mol
Entropy at 298.15 K (vibrations below 60 cm^-1 counted as 60): 487.3 J/(mol K)
Rotational constants (GHz): 1.465, 0.473, 0.412

CN(C)C/C=C\COS(C)(=O)=O, C7H15NO3S:

27
CN(C)C/C=C\COS(C)(=O)=O C7H15NO3S
O -2.0452 -1.3363 0.1515
H -2.4047 -0.6247 -1.7491
H -1.4782 2.9033 0.1433
N 1.0492 0.8438 0.0108
H 2.9385 1.7184 -0.4326
H 0.0674 -2.2439 1.8013
O -1.1848 -3.0653 -1.3521
H 0.7969 -3.3675 0.6160
H 0.7612 2.8533 -0.5807
H 1.6016 2.1066 1.6307
S -1.3635 -2.7567 0.0286
C -2.0484 0.9708 -0.3534
C 0.2888 1.8665 -0.7051
C -1.7587 -0.3804 -0.9079
C 2.3934 0.7682 -0.5366
O -2.1064 -3.6137 0.8813
H 2.3479 0.5116 -1.5939
H 0.3426 1.6282 -1.7694
C -1.1522 1.9558 -0.2670
H 1.6718 0.3614 1.9424
C 0.2144 -2.4597 0.7474
C 1.1091 1.1423 1.4327
H -3.0591 1.1373 -0.0027
H -0.7191 -0.4714 -1.2089
H 0.1041 1.1716 1.8482
H 0.6768 -1.6142 0.2410
H 2.9564 -0.0053 -0.0159

Harmonic vibrations (cm^-1): 14, 53, 58, 87, 104, 152, 192, 226, 245, 263, 282, 306, 320, 337, 379, 393, 410, 438, 530, 532, 547, 654, 720, 776, 859, 878, 934, 983, 993, 1002, 1008, 1010, 1029, 1062, 1070, 1122, 1136, 1188, 1212, 1213, 1256, 1299, 1304, 1319, 1372, 1383, 1405, 1420, 1442, 1453, 1465, 1471, 1473, 1493, 1499, 1503, 1508, 1515, 1520, 1712, 2944, 2947, 2953, 3054, 3056, 3074, 3079, 3081, 3121, 3130, 3146, 3160, 3164, 3176, 3185
Zero-point energy: 597 kJ/mol
Entropy at 298.15 K (vibrations below 60 cm^-1 counted as 60): 490.7 J/(mol K)
Rotational constants (GHz): 1.321, 0.499, 0.430

O=C[C@H]1C[C@H]1F, C4H5FO:

11
O=C[C@H]1C[C@H]1F C4H5FO
H 0.3042 -0.9640 -1.4037
H -0.9609 1.3606 0.2469
F 0.4050 -1.5675 1.1069
O 1.5069 2.1562 0.3991
C 1.1781 1.0143 0.1843
C -0.2318 0.5780 0.1036
H 1.9317 0.2251 0.0238
C -0.5462 -0.5531 -0.8789
H -1.4675 -0.4991 -1.4356
C -0.5907 -0.8024 0.5709
H -1.5289 -0.9482 1.0826

Harmonic vibrations (cm^-1): 104, 210, 270, 424, 472, 557, 778, 843, 865, 983, 1029, 1043, 1062, 1132, 1169, 1190, 1230, 1348, 1404, 1441, 1491, 1773, 2956, 3153, 3201, 3209, 3254
Zero-point energy: 219 kJ/mol
Entropy at 298.15 K (vibrations below 60 cm^-1 counted as 60): 318.8 J/(mol K)
Rotational constants (GHz): 7.151, 2.534, 2.112

O=C[C@H]1C[C@@H]1F, C4H5FO:

11
O=C[C@H]1C[C@@H]1F C4H5FO
C 0.5006 -0.6432 0.8394
C -1.4374 0.6054 -0.2950
H -1.9196 1.5918 -0.3868
O -2.0537 -0.4071 -0.5440
C -0.0219 0.6004 0.1222
H 0.4350 1.5448 0.3748
H -0.2293 -1.4140 1.0349
H 0.4487 -1.0032 -1.3509
F 2.1462 -0.0009 -0.8206
H 1.2591 -0.4710 1.5863
C 0.8723 -0.4030 -0.5601

Harmonic vibrations (cm^-1): 108, 218, 228, 372, 442, 683, 794, 818, 898, 971, 1037, 1052, 1068, 1099, 1122, 1191, 1232, 1338, 1415, 1427, 1486, 1757, 2962, 3156, 3205, 3206, 3263
Zero-point energy: 219 kJ/mol
Entropy at 298.15 K (vibrations below 60 cm^-1 counted as 60): 319.2 J/(mol K)
Rotational constants (GHz): 8.880, 2.279, 2.189